**Computed conformers (isolated molecules, atoms numbered as in the SMILES, hydrogens last, from a machine-learned potential, ±0.004 eV)**

**NC[C@H]1CC[C@H]2CCC[C@H]21**

| conformer | shape | energy above the lowest (eV) |
| --- | --- | --- |
| 1 | H11-N1-C2-C3 66°; N1-C2-C3-C4 177° | 0.000 |
| 2 | H11-N1-C2-C3 59°; N1-C2-C3-C4 179° | 0.004 |
| 3 | H11-N1-C2-C3 57°; N1-C2-C3-C4 65° | 0.019 |
| 4 | H11-N1-C2-C3 -179°; N1-C2-C3-C4 63° | 0.019 |
| 5 | H11-N1-C2-C3 164°; N1-C2-C3-C4 -52° | 0.099 |

**NC[C@H]1CC[C@@H]2CCC[C@H]21**

| conformer | shape | energy above the lowest (eV) |
| --- | --- | --- |
| 1 | H11-N1-C2-C3 -61°; N1-C2-C3-C4 170° | 0.000 |
| 2 | H11-N1-C2-C3 64°; N1-C2-C3-C4 61° | 0.011 |
| 3 | H11-N1-C2-C3 67°; N1-C2-C3-C4 -60° | 0.054 |

**NC[C@H]1CC[C@@H]2CCC[C@@H]21**

| conformer | shape | energy above the lowest (eV) |
| --- | --- | --- |
| 1 | H11-N1-C2-C3 -65°; N1-C2-C3-C4 65° | 0.000 |
| 2 | H11-N1-C2-C3 -179°; N1-C2-C3-C4 176° | 0.008 |
| 3 | H11-N1-C2-C3 58°; N1-C2-C3-C4 179° | 0.021 |
| 4 | H11-N1-C2-C3 59°; N1-C2-C3-C4 -58° | 0.036 |
| 5 | H11-N1-C2-C3 -76°; N1-C2-C3-C4 -59° | 0.046 |

**O[C@H](CCF)[C@H](O)c1ccccc1**

| conformer | shape | energy above the lowest (eV) |
| --- | --- | --- |
| 1 | H14-O1-C2-C3 170°; O1-C2-C3-C4 -54°; C2-C3-C4-F5 -72°; O1-C2-C6-O7 -55°; C2-C6-O7-H21 177°; hydrogen bond O1-H···O7 2.13 Å | 0.000 |
| 2 | H14-O1-C2-C3 -49°; O1-C2-C3-C4 73°; C2-C3-C4-F5 -59°; O1-C2-C6-O7 -53°; C2-C6-O7-H21 43°; hydrogen bond O7-H···O1 2.09 Å | 0.012 |
| 3 | H14-O1-C2-C3 -169°; O1-C2-C3-C4 64°; C2-C3-C4-F5 63°; O1-C2-C6-O7 55°; C2-C6-O7-H21 -39°; hydrogen bond O7-H···O1 2.21 Å | 0.032 |
| 4 | H14-O1-C2-C3 174°; O1-C2-C3-C4 -59°; C2-C3-C4-F5 177°; O1-C2-C6-O7 -57°; C2-C6-O7-H21 179°; hydrogen bond O1-H···O7 2.18 Å | 0.074 |
| 5 | H14-O1-C2-C3 81°; O1-C2-C3-C4 60°; C2-C3-C4-F5 66°; O1-C2-C6-O7 49°; C2-C6-O7-H21 -159°; hydrogen bond O1-H···O7 2.10 Å | 0.109 |